A distorted molecule, calculated forces (kcal/mol/Å, ±0.2) and positions (Å). Atoms in the order of the SMILES, hydrogens last

NC(=O)/C=C\[N+](=O)[O-]

Energy above the relaxed shape: 20.3 kcal/mol

Forces:
N1 -45.7 -42.6 -71.2
C2 79.9 8.3 84.1
O3 -41.2 -38.1 -58.3
C4 90.9 39.2 77.8
C5 -108.5 20.7 -42.2
N6 13.9 -28.4 -17.5
O7 34.8 58.8 10.8
O8 -12.0 -53.6 10.2
H9 3.5 30.3 23.0
H10 6.5 22.1 5.4
H11 -16.8 24.7 -8.1
H12 -5.3 -41.3 -14.1

Positions:
N1 0.591 1.762 0.334
C2 0.966 0.600 0.838
O3 1.667 0.667 1.906
C4 0.778 -0.723 0.096
C5 -0.214 -1.241 -0.493
N6 -1.580 -0.562 -0.818
O7 -2.485 -1.425 -0.998
O8 -1.630 0.677 -1.015
H9 0.684 2.558 0.882
H10 -0.145 1.642 -0.364
H11 1.602 -1.454 0.326
H12 -0.250 -2.209 -0.844